Conformers (calculated, gas phase, atoms numbered as in the SMILES, hydrogens last, from a machine-learned potential, ±0.4 kJ/mol):

**CP(C)[C@H](CCO)N=O**

{"conformer": "1", "shape": "C1-P2-C4-C5 174°; P2-C4-C5-C6 171°; C4-C5-C6-O7 -64°; C5-C6-O7-H21 173°; P2-C4-N8-O9 -96°", "energy_above_the_lowest_kj_per_mol": 0.00}
{"conformer": "2", "shape": "C1-P2-C4-C5 178°; P2-C4-C5-C6 166°; C4-C5-C6-O7 -60°; C5-C6-O7-H21 -69°; P2-C4-N8-O9 105°", "energy_above_the_lowest_kj_per_mol": 2.29}
{"conformer": "3", "shape": "C1-P2-C4-C5 76°; P2-C4-C5-C6 67°; C4-C5-C6-O7 61°; C5-C6-O7-H21 -175°; P2-C4-N8-O9 -96°", "energy_above_the_lowest_kj_per_mol": 3.71}
{"conformer": "4", "shape": "C1-P2-C4-C5 177°; P2-C4-C5-C6 170°; C4-C5-C6-O7 -177°; C5-C6-O7-H21 -175°; P2-C4-N8-O9 102°", "energy_above_the_lowest_kj_per_mol": 5.23}
{"conformer": "5", "shape": "C1-P2-C4-C5 180°; P2-C4-C5-C6 73°; C4-C5-C6-O7 178°; C5-C6-O7-H21 176°; P2-C4-N8-O9 106°", "energy_above_the_lowest_kj_per_mol": 6.67}

**CP(C)C[C@H](N=O)C1CC1**

{"conformer": "1", "shape": "C1-P2-C4-C5 80°; P2-C4-C5-N6 -76°; C4-C5-N6-O7 133°; C4-C5-C8-C9 -162°", "energy_above_the_lowest_kj_per_mol": 0.00}
{"conformer": "2", "shape": "C1-P2-C4-C5 167°; P2-C4-C5-N6 -171°; C4-C5-N6-O7 -7°; C4-C5-C8-C9 -94°", "energy_above_the_lowest_kj_per_mol": 0.43}
{"conformer": "3", "shape": "C1-P2-C4-C5 -176°; P2-C4-C5-N6 -70°; C4-C5-N6-O7 132°; C4-C5-C8-C9 -92°", "energy_above_the_lowest_kj_per_mol": 0.48}
{"conformer": "4", "shape": "C1-P2-C4-C5 170°; P2-C4-C5-N6 58°; C4-C5-N6-O7 126°; C4-C5-C8-C9 -161°", "energy_above_the_lowest_kj_per_mol": 0.80}
{"conformer": "5", "shape": "C1-P2-C4-C5 -60°; P2-C4-C5-N6 -86°; C4-C5-N6-O7 137°; C4-C5-C8-C9 -92°", "energy_above_the_lowest_kj_per_mol": 3.02}

**CP(C)CCN=O**

{"conformer": "1", "shape": "C1-P2-C4-C5 176°; P2-C4-C5-N6 176°; C4-C5-N6-O7 0°", "energy_above_the_lowest_kj_per_mol": 0.00}
{"conformer": "2", "shape": "C1-P2-C4-C5 -76°; P2-C4-C5-N6 -174°; C4-C5-N6-O7 -116°", "energy_above_the_lowest_kj_per_mol": 0.67}
{"conformer": "3", "shape": "C1-P2-C4-C5 75°; P2-C4-C5-N6 -177°; C4-C5-N6-O7 -114°", "energy_above_the_lowest_kj_per_mol": 1.68}
{"conformer": "4", "shape": "C1-P2-C4-C5 -53°; P2-C4-C5-N6 -177°; C4-C5-N6-O7 -111°", "energy_above_the_lowest_kj_per_mol": 3.88}
{"conformer": "5", "shape": "C1-P2-C4-C5 -51°; P2-C4-C5-N6 -180°; C4-C5-N6-O7 0°", "energy_above_the_lowest_kj_per_mol": 4.70}

17
CP(C)CCN=O conformer 1, 0.00 kJ/mol
C -0.6257 -1.1602 1.8745
P 0.2364 -1.1439 0.2544
C 1.7601 -0.2455 0.7521
C -0.6946 0.2439 -0.5284
C -0.1357 0.5936 -1.8871
N -0.8816 1.6356 -2.6522
O -1.8529 2.0650 -2.0815
H -1.6382 -1.5407 1.7469
H -0.6727 -0.1642 2.3177
H -0.1003 -1.8271 2.5569
H 2.3706 -0.0248 -0.1226
H 2.3501 -0.8809 1.4117
H 1.5298 0.6863 1.2719
H -0.6929 1.1201 0.1241
H -1.7331 -0.0755 -0.6330
H -0.1036 -0.2648 -2.5624
H 0.8842 0.9829 -1.8430

17
CP(C)CCN=O conformer 2, 0.67 kJ/mol
C 0.0283 -1.4702 -1.1955
P -0.9075 -0.7834 0.2279
C -2.2430 0.0726 -0.6948
C 0.1405 0.6896 0.6040
C 1.4197 0.3059 1.3327
N 2.1113 1.5589 1.7252
O 3.1805 1.7067 1.1839
H 0.2612 -0.7030 -1.9361
H -0.5697 -2.2480 -1.6691
H 0.9547 -1.9286 -0.8531
H -1.8475 0.7244 -1.4753
H -2.8415 0.6656 -0.0047
H -2.8959 -0.6700 -1.1516
H 0.3813 1.2286 -0.3165
H -0.4470 1.3571 1.2378
H 1.1817 -0.2106 2.2638
H 2.0929 -0.2954 0.7214

17
CP(C)CCN=O conformer 3, 1.68 kJ/mol
C -0.2001 -1.7693 0.7755
P 0.6424 -0.8318 -0.5614
C -0.5168 -1.1948 -1.9374
C 0.0371 0.8666 -0.1571
C 0.7433 1.4486 1.0589
N 0.1462 2.7789 1.3394
O 0.9190 3.6928 1.1790
H -0.1022 -2.8363 0.5777
H -1.2601 -1.5171 0.8413
H 0.2753 -1.5692 1.7348
H -0.2613 -0.5844 -2.8026
H -0.4194 -2.2409 -2.2248
H -1.5531 -0.9992 -1.6568
H -1.0436 0.8526 0.0074
H 0.2352 1.5009 -1.0240
H 0.5419 0.8458 1.9460
H 1.8164 1.5571 0.9043

17
CP(C)CCN=O conformer 4, 3.88 kJ/mol
C -0.7574 -1.1749 -1.4179
P -0.3223 0.6066 -1.3113
C -1.6656 1.1777 -0.1964
C 1.1112 0.5542 -0.1446
C 0.9144 -0.1676 1.1817
N 2.1702 -0.0182 1.9585
O 2.7797 -1.0536 2.0838
H -0.9758 -1.6230 -0.4487
H 0.0575 -1.7228 -1.8900
H -1.6372 -1.2770 -2.0523
H -1.4463 2.1848 0.1572
H -1.8186 0.5221 0.6614
H -2.5930 1.2211 -0.7662
H 1.9364 0.0908 -0.6908
H 1.4052 1.5891 0.0415
H 0.7005 -1.2285 1.0577
H 0.1410 0.3192 1.7761

**CS(=O)(=O)[C@H](CCCl)N=O**

{"conformer": "1", "shape": "C1-S2-C5-C6 -177°; S2-C5-C6-C7 180°; C5-C6-C7-Cl8 -62°; S2-C5-N9-O10 -95°", "energy_above_the_lowest_kj_per_mol": 0.00}
{"conformer": "2", "shape": "C1-S2-C5-C6 166°; S2-C5-C6-C7 72°; C5-C6-C7-Cl8 64°; S2-C5-N9-O10 -123°", "energy_above_the_lowest_kj_per_mol": 2.27}
{"conformer": "3", "shape": "C1-S2-C5-C6 79°; S2-C5-C6-C7 82°; C5-C6-C7-Cl8 63°; S2-C5-N9-O10 130°", "energy_above_the_lowest_kj_per_mol": 4.85}
{"conformer": "4", "shape": "C1-S2-C5-C6 175°; S2-C5-C6-C7 149°; C5-C6-C7-Cl8 59°; S2-C5-N9-O10 -97°", "energy_above_the_lowest_kj_per_mol": 5.03}
{"conformer": "5", "shape": "C1-S2-C5-C6 161°; S2-C5-C6-C7 64°; C5-C6-C7-Cl8 173°; S2-C5-N9-O10 -135°", "energy_above_the_lowest_kj_per_mol": 5.67}

18
CS(=O)(=O)[C@H](CCCl)N=O conformer 1, 0.00 kJ/mol
C 1.2795 -1.0001 -2.1554
S 1.4239 -0.0041 -0.7084
O 1.6505 1.3503 -1.1121
O 2.3134 -0.6497 0.2074
C -0.2305 -0.0369 0.0107
C -0.2371 0.8562 1.2375
C -1.5987 0.8974 1.9031
Cl -2.8403 1.5730 0.8094
N -0.5403 -1.4402 0.4254
O -1.1589 -2.0456 -0.4160
H 2.2479 -0.9220 -2.6447
H 1.0777 -2.0290 -1.8749
H 0.4982 -0.5969 -2.7929
H -0.9298 0.2818 -0.7632
H 0.0729 1.8586 0.9472
H 0.4871 0.4674 1.9562
H -1.9393 -0.0939 2.1892
H -1.5762 1.5338 2.7815

18
CS(=O)(=O)[C@H](CCCl)N=O conformer 2, 2.27 kJ/mol
C -1.3697 0.5505 2.1414
S -1.2130 0.1545 0.4316
O -1.5432 1.3169 -0.3383
O -1.8802 -1.0873 0.1851
C 0.5601 -0.1082 0.2215
C 0.8288 -0.7951 -1.1128
C 0.6305 0.1004 -2.3210
Cl 1.7895 1.4600 -2.3132
N 1.0171 -1.0376 1.2997
O 1.8943 -0.5616 1.9764
H -2.4169 0.8086 2.2821
H -0.7369 1.4037 2.3710
H -1.1081 -0.3201 2.7361
H 1.0625 0.8551 0.3184
H 1.8591 -1.1526 -1.0965
H 0.1716 -1.6618 -1.1988
H 0.8167 -0.4612 -3.2306
H -0.3623 0.5359 -2.3523

18
CS(=O)(=O)[C@H](CCCl)N=O conformer 3, 4.85 kJ/mol
C -1.3574 -1.5726 -1.1576
S 0.1689 -0.7061 -1.3420
O 0.2836 -0.2757 -2.6982
O 1.2036 -1.4898 -0.7330
C -0.0387 0.7635 -0.3106
C 0.1621 0.5227 1.1703
C 1.6225 0.5176 1.5810
Cl 2.3694 2.1145 1.2787
N -1.3662 1.3544 -0.7162
O -2.0944 1.5938 0.2101
H -1.2209 -2.5082 -1.6950
H -2.1542 -0.9867 -1.6064
H -1.5435 -1.7704 -0.1051
H 0.7013 1.4529 -0.7286
H -0.3687 1.3039 1.7129
H -0.2808 -0.4299 1.4682
H 1.7158 0.3306 2.6458
H 2.1977 -0.2145 1.0259

18
CS(=O)(=O)[C@H](CCCl)N=O conformer 4, 5.03 kJ/mol
C -0.3408 1.3054 -2.3295
S -0.1270 1.4320 -0.5848
O 1.1018 2.1125 -0.3168
O -1.3543 1.8986 -0.0118
C 0.0453 -0.2784 -0.0266
C 0.3492 -0.2476 1.4646
C -0.1969 -1.4549 2.1959
Cl 0.4706 -2.9775 1.5426
N 1.1792 -0.9036 -0.7822
O 0.8008 -1.5415 -1.7324
H 0.5809 0.9612 -2.7874
H -0.5733 2.3173 -2.6543
H -1.1704 0.6381 -2.5447
H -0.8855 -0.7862 -0.2838
H -0.0994 0.6414 1.9123
H 1.4286 -0.1739 1.5905
H 0.0683 -1.4215 3.2477
H -1.2771 -1.5214 2.1005